Calculated conformers (gas phase, atoms numbered as in the SMILES, hydrogens last, from a machine-learned potential, ±0.1 kcal/mol)

C[Si](C)(C)[C@@]1(C(=O)[C@H]2CCCc3sccc32)CCCNC1:

conformer: shape | ΔE (kcal/mol)
- 1: C1-Si2-C5-C6 -67°; Si2-C5-C6-O7 63°; C5-C6-C8-C9 87°; Si2 on C5 equatorial; C6 on C5 axial | 0.00
- 2: C1-Si2-C5-C6 62°; Si2-C5-C6-O7 -94°; C5-C6-C8-C9 97°; Si2 on C5 equatorial; C6 on C5 axial | 0.74
- 3: C1-Si2-C5-C6 171°; Si2-C5-C6-O7 64°; C5-C6-C8-C9 95°; Si2 on C5 equatorial; C6 on C5 axial | 1.62
- 4: C1-Si2-C5-C6 -46°; Si2-C5-C6-O7 -48°; C5-C6-C8-C9 104°; Si2 on C5 equatorial; C6 on C5 axial | 1.69
- 5: C1-Si2-C5-C6 -172°; Si2-C5-C6-O7 96°; C5-C6-C8-C9 -20°; Si2 on C5 equatorial; C6 on C5 axial | 2.13

C[Si](C)(C)C1(C(=O)C[C@@H]2CC[C@H]3N[C@@H]3OCN2)CCCCC1:

- 1: C1-Si2-C5-C6 -40°; Si2-C5-C6-O7 -74°; C5-C6-C8-C9 179°; C6-C8-C9-C10 69°; Si2 on C5 axial; C6 on C5 equatorial | 0.00
- 2: C1-Si2-C5-C6 -47°; Si2-C5-C6-O7 89°; C5-C6-C8-C9 168°; C6-C8-C9-C10 -71°; Si2 on C5 axial; C6 on C5 equatorial | 2.55
- 3: C1-Si2-C5-C6 171°; Si2-C5-C6-O7 84°; C5-C6-C8-C9 174°; C6-C8-C9-C10 -166°; Si2 on C5 equatorial; C6 on C5 axial; hydrogen bond N17-H···O7 2.22 Å | 3.67
- 4: C1-Si2-C5-C6 70°; Si2-C5-C6-O7 88°; C5-C6-C8-C9 168°; C6-C8-C9-C10 -69°; Si2 on C5 axial; C6 on C5 equatorial | 5.31

C[Si](C)(C)C1(C(=O)C[C@@H]2CC[C@H]3N[C@H]3OCN2)CCCCC1:

- 1: C1-Si2-C5-C6 -75°; Si2-C5-C6-O7 -95°; C5-C6-C8-C9 -153°; C6-C8-C9-C10 -163°; Si2 on C5 equatorial; C6 on C5 axial | 0.00
- 2: C1-Si2-C5-C6 68°; Si2-C5-C6-O7 -79°; C5-C6-C8-C9 -171°; C6-C8-C9-C10 67° | 3.27
- 3: C1-Si2-C5-C6 -45°; Si2-C5-C6-O7 109°; C5-C6-C8-C9 -134°; C6-C8-C9-C10 -173° | 3.87
- 4: C1-Si2-C5-C6 -55°; Si2-C5-C6-O7 -94°; C5-C6-C8-C9 134°; C6-C8-C9-C10 -66° | 4.32

C[Si](C)(C)[C@@]1(C(=O)N[C@@H]2C[C@@H]3CCC[C@@H]32)CNCN1:

- 1: C1-Si2-C5-C6 44°; Si2-C5-C6-O7 70°; C5-C6-N8-C9 178°; C6-N8-C9-C10 -145°; hydrogen bond N8-H···N19 2.10 Å | 0.00
- 2: C1-Si2-C5-C6 163°; Si2-C5-C6-O7 69°; C5-C6-N8-C9 -178°; C6-N8-C9-C10 172°; hydrogen bond N8-H···N19 2.13 Å | 2.21
- 3: C1-Si2-C5-C6 164°; Si2-C5-C6-O7 70°; C5-C6-N8-C9 179°; C6-N8-C9-C10 -140°; hydrogen bond N8-H···N19 2.09 Å | 2.31
- 4: C1-Si2-C5-C6 53°; Si2-C5-C6-O7 -130°; C5-C6-N8-C9 172°; C6-N8-C9-C10 179°; hydrogen bond N19-H···O7 2.06 Å | 2.62
- 5: C1-Si2-C5-C6 -72°; Si2-C5-C6-O7 -118°; C5-C6-N8-C9 178°; C6-N8-C9-C10 -145°; hydrogen bond N19-H···O7 2.04 Å | 2.70

C[Si](C)(C)[C@@]1(C(=O)N[C@@H]2C[C@H]3CCC[C@H]32)CNCN1:

- 1: C1-Si2-C5-C6 -69°; Si2-C5-C6-O7 71°; C5-C6-N8-C9 178°; C6-N8-C9-C10 174° | 0.00
- 2: C1-Si2-C5-C6 -66°; Si2-C5-C6-O7 74°; C5-C6-N8-C9 179°; C6-N8-C9-C10 -168° | 0.07
- 3: C1-Si2-C5-C6 170°; Si2-C5-C6-O7 72°; C5-C6-N8-C9 178°; C6-N8-C9-C10 -173° | 1.90
- 4: C1-Si2-C5-C6 172°; Si2-C5-C6-O7 -116°; C5-C6-N8-C9 -176°; C6-N8-C9-C10 176°; hydrogen bond N19-H···O7 2.05 Å | 2.26
- 5: C1-Si2-C5-C6 171°; Si2-C5-C6-O7 72°; C5-C6-N8-C9 174°; C6-N8-C9-C10 56°; hydrogen bond N8-H···N19 2.11 Å | 2.43

C[Si](C)(C)[C@@]1(C(=O)N[C@H]2C[C@@H]3CCC[C@@H]32)CNCN1:

- 1: C1-Si2-C5-C6 54°; Si2-C5-C6-O7 70°; C5-C6-N8-C9 177°; C6-N8-C9-C10 171° | 0.00
- 2: C1-Si2-C5-C6 55°; Si2-C5-C6-O7 71°; C5-C6-N8-C9 176°; C6-N8-C9-C10 -53°; hydrogen bond N8-H···N19 2.13 Å | 0.49
- 3: C1-Si2-C5-C6 -73°; Si2-C5-C6-O7 70°; C5-C6-N8-C9 171°; C6-N8-C9-C10 155°; hydrogen bond N8-H···N19 2.13 Å | 1.62
- 4: C1-Si2-C5-C6 -71°; Si2-C5-C6-O7 -121°; C5-C6-N8-C9 -179°; C6-N8-C9-C10 69°; hydrogen bond N19-H···O7 2.05 Å | 2.91
- 5: C1-Si2-C5-C6 -61°; Si2-C5-C6-O7 -107°; C5-C6-N8-C9 -179°; C6-N8-C9-C10 140°; hydrogen bond N19-H···O7 2.15 Å | 4.04